## Deprotonation enthalpies (calculated, isolated molecules, 298.15 K, machine-learned potential, ±2 kJ/mol)

### C#CC(NC(=O)c1ccccc1)OC

ion formed: atom, deprotonation enthalpy (kJ/mol)
C#CC([N-]C(=O)c1ccccc1)OC: N, 1443
[C-]#CC(NC(=O)c1ccccc1)OC: C, 1527

### C#CC(NC(=O)c1ccccc1)SC

C#CC([N-]C(=O)c1ccccc1)SC: N, 1432
[C-]#CC(NC(=O)c1ccccc1)SC: C, 1521

### C#CC(NC(=O)c1ccccc1)[N+](=O)[O-]

C#C[C-](NC(=O)c1ccccc1)[N+](=O)[O-]: C, 1393
C#CC([N-]C(=O)c1ccccc1)[N+](=O)[O-]: N, 1401
[C-]#CC(NC(=O)c1ccccc1)[N+](=O)[O-]: C, 1490

### C#CC(NC(C)=O)NC(=O)c1ccccc1

C#CC([N-]C(=O)c1ccccc1)NC(C)=O: N, 1424
C#CC([N-]C(C)=O)NC(=O)c1ccccc1: N, 1433
C#CC(NC([CH2-])=O)NC(=O)c1ccccc1: C, 1512
[C-]#CC(NC(C)=O)NC(=O)c1ccccc1: C, 1514

### C#CCNC(=O)c1ccccc1

C#CC[N-]C(=O)c1ccccc1: N, 1454
[C-]#CCNC(=O)c1ccccc1: C, 1543

### C=CC(C#N)NC(=O)c1ccccc1

C=CC(C#N)[N-]C(=O)c1ccccc1: N, 1409
C=C[C-](C#N)NC(=O)c1ccccc1: C, 1433

### C=CC(CC)NC(=O)c1ccccc1

C=CC(CC)[N-]C(=O)c1ccccc1: N, 1462